# Heats of reaction (calculated, gas phase, 298.15 K, ±3 kJ/mol)

reaction: ΔH (kJ/mol)
- c1ccc(-c2ccoc2)cc1 + chlorine (ClCl) -> Clc1ccccc1-c1ccoc1 + hydrogen chloride (Cl): -117.2
- c1ccc(-c2ccoc2)cc1 + chlorine (ClCl) -> Clc1cccc(-c2ccoc2)c1 + hydrogen chloride (Cl): -123.4
- c1ccc(-c2cocc2-c2ccccc2)cc1 + nitric acid (O[N+](=O)[O-]) -> O=[N+]([O-])c1cccc(-c2cocc2-c2ccccc2)c1 + water (O): -128.1
- c1ccc(-c2cocc2-c2ccccc2)cc1 + chlorine (ClCl) -> Clc1ccccc1-c1cocc1-c1ccccc1 + hydrogen chloride (Cl): -119.9
- Brc1cscc1Br + chlorine (ClCl) -> Clc1scc(Br)c1Br + hydrogen chloride (Cl): -102.0
- Brc1cscc1Br + nitric acid (O[N+](=O)[O-]) -> O=[N+]([O-])c1scc(Br)c1Br + water (O): -89.6
- Brc1cscc1Cc1ccccc1 + hydrogen chloride (Cl) -> Clc1cscc1Cc1ccccc1 + hydrogen bromide (Br): 4.4
- Brc1cscc1Cc1ccccc1 + chlorine (ClCl) -> Clc1scc(Cc2ccccc2)c1Br + hydrogen chloride (Cl): -106.3